# Geometry (calculated, gas phase, Å, at the energy minimum)

27
C10H13NO2S
C 4.267 -1.509 -0.520
H 2.906 0.723 1.655
C 1.858 -1.433 -0.734
H -4.616 1.437 -2.071
H 5.221 -1.912 -0.827
H 5.103 -0.195 0.961
C -2.442 -0.075 1.604
C -0.556 -0.303 0.099
H -4.614 1.989 -0.381
C 3.097 -1.945 -1.121
H -0.793 2.327 0.258
C 1.804 -0.470 0.269
C -4.089 1.391 -1.121
H -2.420 2.321 0.979
H -4.043 0.356 -0.789
S -2.435 2.043 -1.410
H 3.134 -2.693 -1.900
O 0.650 0.094 0.733
H -2.186 -1.119 1.837
C 4.199 -0.544 0.484
C -1.767 1.840 0.255
H -0.494 -0.108 -0.974
H 0.964 -1.793 -1.218
N -1.619 0.457 0.654
C 2.978 -0.025 0.879
O -3.362 0.510 2.131
H -0.743 -1.365 0.271

Structure: CSCN(C=O)COc1ccccc1

20
C7H11NO
H 2.642 -4.294 2.427
C -1.771 1.656 -1.173
H 0.544 2.917 -1.905
H 1.090 -1.119 -0.286
C 1.836 -3.756 1.995
H -2.653 1.027 -1.200
O 0.566 1.443 -0.431
C 0.280 -1.014 0.440
H 0.687 -0.453 1.284
C -0.663 0.867 -0.553
H -1.989 2.554 -0.597
H -1.519 1.964 -2.187
H 0.113 3.469 -0.268
N -0.852 -0.319 -0.151
C 0.913 -3.156 1.505
C -0.178 -2.391 0.905
H -0.590 -2.937 0.056
H -0.987 -2.273 1.627
C 0.744 2.792 -0.842
H 1.786 3.022 -0.645

Structure: C#CCC/N=C(/C)OC

30
C10H16O3S
H 0.583 2.948 -2.113
C -2.096 0.683 -0.247
H 1.330 1.629 -3.171
C 1.920 -0.977 -0.231
C -1.246 2.659 -0.094
C 0.599 -3.348 1.702
O 0.698 -1.254 -0.710
C 2.263 -1.222 1.037
C 0.326 -0.493 -1.872
H 3.270 -1.064 1.386
C 0.164 0.962 -1.544
C -0.658 1.254 -0.333
C -2.487 1.968 0.516
H -2.370 1.828 1.589
H -0.123 0.922 0.560
H -0.124 -3.694 2.437
O 1.880 -1.928 3.463
H -0.622 -0.930 -2.181
H 2.635 -0.565 -0.938
H 1.065 -0.644 -2.663
H -3.461 2.404 0.311
H -1.496 3.142 -1.039
H -2.565 0.653 -1.233
H 0.135 -3.238 0.726
S 1.125 -1.758 2.256
H -0.683 3.350 0.528
H 1.458 -4.011 1.668
H -2.222 -0.272 0.256
O -0.023 -0.899 2.248
C 0.724 1.896 -2.315

Structure: C=C(CO/C=C\S(C)(=O)=O)C1CCC1

23
C12H8N2O
O -0.137 3.373 -0.444
C -1.769 -0.125 -0.979
C -1.047 -2.399 -0.678
H -0.035 -2.829 1.166
H -2.190 2.151 0.350
C -1.675 -1.425 -1.455
H -2.255 0.632 -1.580
H -0.203 -0.504 1.998
C -0.945 -3.745 -1.163
N -0.858 -4.833 -1.552
H 1.937 1.911 -1.053
H -1.341 1.674 1.835
C 4.450 0.885 0.740
C 2.066 1.735 0.016
C -1.314 1.645 0.746
C -0.518 -2.068 0.570
H 5.416 0.542 1.019
C -1.246 0.217 0.268
N 1.114 1.924 0.846
C -0.094 2.415 0.287
C -0.619 -0.765 1.035
C 3.348 1.278 0.445
H -2.084 -1.689 -2.419

Structure: C#C/C=N/C(=O)Cc1ccc(C#N)cc1

23
C12H8N2O
N 2.210 3.269 -2.870
H -2.314 -1.792 -0.029
C -0.931 1.295 0.218
C 0.592 1.689 -1.602
H 0.075 3.161 -0.126
C 0.908 -2.380 1.310
H -0.619 -1.469 -1.715
N -0.348 -2.543 1.456
C -1.130 -0.014 -0.223
H -2.863 -0.432 0.979
C 1.608 -1.133 1.388
O -1.303 -1.026 2.884
C -1.993 -0.950 0.582
H 0.910 0.042 -2.940
C -0.078 2.147 -0.465
C 1.484 2.564 -2.306
C -1.191 -1.460 1.766
H 2.757 0.822 1.475
C -0.466 -0.457 -1.365
C 2.226 -0.097 1.429
H -1.436 1.638 1.110
H 1.508 -3.260 1.101
C 0.394 0.386 -2.056

Structure: C#C/C=N\C(=O)Cc1ccc(C#N)cc1

25
C7H12N2O4
N -0.245 -0.477 -1.575
H -1.000 -2.590 -0.495
H -2.883 1.161 1.637
C 1.116 1.435 0.003
C 1.802 -0.860 0.644
H -2.631 -0.202 -0.378
O -1.003 -2.152 1.475
C -0.525 -0.441 -0.139
H 0.377 0.320 1.686
H 0.640 0.604 -3.097
O 2.847 -0.434 1.369
C 0.662 0.127 0.653
C -0.846 -1.857 0.315
H 2.007 1.820 0.490
O 1.806 -1.917 0.059
H -0.459 1.533 -2.056
C 0.309 0.755 -2.074
H 3.526 -1.116 1.301
H -1.750 1.311 -0.439
H -2.093 -0.212 2.031
H 0.423 -1.220 -1.745
C -1.819 0.364 0.094
H 0.316 2.178 0.092
N -2.020 0.652 1.507
O 1.445 1.219 -1.356

Structure: NC[C@@]1(C=O)NCOC[C@@H]1C(=O)O